Bond lengths and angles of CS(=O)(=O)OC/C=C\CO, computed (isolated molecules, atoms numbered as in the SMILES, hydrogens last):

| bond | length (Å) |
| --- | --- |
| C1-S2 | 1.757 |
| S2=O3 | 1.417 |
| S2=O4 | 1.433 |
| S2-O5 | 1.578 |
| O5-C6 | 1.461 |
| C6-C7 | 1.491 |
| C7=C8 | 1.337 |
| C8-C9 | 1.502 |
| C9-O10 | 1.418 |

| angle | value (degrees) |
| --- | --- |
| C1-S2-O3 | 108.6 |
| C1-S2-O4 | 108.5 |
| C1-S2-O5 | 103.2 |
| O3-S2-O4 | 120.5 |
| O3-S2-O5 | 106.0 |
| O4-S2-O5 | 108.7 |
| S2-O5-C6 | 119.0 |
| O5-C6-C7 | 111.0 |
| C6-C7-C8 | 125.6 |
| C7-C8-C9 | 126.8 |
| C8-C9-O10 | 110.5 |